# Reaction enthalpies from bond strengths (computed, gas phase, 298.15 K, bond dissociation enthalpies in kcal/mol, ±0.4 kcal/mol)

CCC(Cl)B(O)O + Cl -> ClCl + CCCB(O)O; broken Cl-C in CCC(Cl)B(O)O 80.8, Cl-H in Cl 103.0; formed Cl-Cl in ClCl 57.8, C-H in CCCB(O)O 94.1; ΔH 183.8 - 151.9 = 31.9 kcal/mol

CCC(Cl)Br + CCl -> CCC(C)Br + ClCl; broken C-Cl in CCC(Cl)Br 80.6, C-Cl in CCl 83.6; formed C-C in CCC(C)Br 89.8, Cl-Cl in ClCl 57.8; ΔH 164.2 - 147.6 = 16.6 kcal/mol